# Computed bond dissociation enthalpies (isolated molecules, 298.15 K, ±2 kJ/mol)

## CCCC(=O)S

bond  radicals formed                       bond dissociation enthalpy (kJ/mol)
C-S   CCC[C]=O + sulfanyl radical, [SH]     312
C-C   [CH2]CC + O=[C]S                      342
C-C   ethyl radical, [CH2]C + [CH2]C(=O)S   354
S-H   CCCC(=O)[S] + hydrogen atom, [H]      371
C-C   methyl radical, [CH3] + [CH2]CC(=O)S  377
C-H   CC[CH]C(=O)S + hydrogen atom, [H]     388
C-H   C[CH]CC(=O)S + hydrogen atom, [H]     413
C-H   [CH2]CCC(=O)S + hydrogen atom, [H]    425

## Cc1ccc(C#CCC(F)(F)F)cc1

bond  radicals formed                                   bond dissociation enthalpy (kJ/mol)
C-C   [CH2]C#Cc1ccc(C)cc1 + F[C](F)F                    355
C-H   Cc1ccc(C#C[CH]C(F)(F)F)cc1 + hydrogen atom, [H]   368
C-H   [CH2]c1ccc(C#CCC(F)(F)F)cc1 + hydrogen atom, [H]  371
C-C   methyl radical, [CH3] + FC(F)(F)CC#Cc1cc[c]cc1    434
C-H   Cc1[c]cc(C#CCC(F)(F)F)cc1 + hydrogen atom, [H]    472
C-H   Cc1c[c]c(C#CCC(F)(F)F)cc1 + hydrogen atom, [H]    476
C-C   [C]#Cc1ccc(C)cc1 + [CH2]C(F)(F)F                  512
C-F   Cc1ccc(C#CC[C](F)F)cc1 + fluorine atom, [F]       535
C-C   Cc1cc[c]cc1 + [C]#CCC(F)(F)F                      591

## CCc1cccc(C(=O)NCC(=O)OC)c1

bond  radicals formed                                        bond dissociation enthalpy (kJ/mol)
C-C   methyl radical, [CH3] + [CH2]c1cccc(C(=O)NCC(=O)OC)c1  326
C-H   CCc1cccc(C(=O)N[CH]C(=O)OC)c1 + hydrogen atom, [H]     350
C-C   [CH2]NC(=O)c1cccc(CC)c1 + CO[C]=O                      365
C-H   C[CH]c1cccc(C(=O)NCC(=O)OC)c1 + hydrogen atom, [H]     366
C-O   CCc1cccc(C(=O)NCC([O])=O)c1 + methyl radical, [CH3]    376
C-N   CCc1cccc(C([NH])=O)c1 + [CH2]C(=O)OC                   381
C-N   CCc1cccc([C]=O)c1 + COC(=O)C[NH]                       405
C-H   [CH2]OC(=O)CNC(=O)c1cccc(CC)c1 + hydrogen atom, [H]    418
C-H   [CH2]Cc1cccc(C(=O)NCC(=O)OC)c1 + hydrogen atom, [H]    426
C-C   CCc1c[c]ccc1 + COC(=O)CN[C]=O                          427
C-O   CCc1cccc(C(=O)NC[C]=O)c1 + methoxy radical, C[O]       428
C-C   ethyl radical, [CH2]C + COC(=O)CNC(=O)c1c[c]ccc1       429
N-H   CCc1cccc(C(=O)[N]CC(=O)OC)c1 + hydrogen atom, [H]      455
C-H   CCc1[c]c(C(=O)NCC(=O)OC)ccc1 + hydrogen atom, [H]      465
C-H   CCc1cc[c]c(C(=O)NCC(=O)OC)c1 + hydrogen atom, [H]      466
C-H   CCc1[c]ccc(C(=O)NCC(=O)OC)c1 + hydrogen atom, [H]      472
C-H   CCc1c[c]cc(C(=O)NCC(=O)OC)c1 + hydrogen atom, [H]      472

## CC(=O)c1nc(Br)co1

bond  radicals formed                             bond dissociation enthalpy (kJ/mol)
C-Br  CC(=O)c1n[c]co1 + bromine atom, [Br]        356
C-C   methyl radical, [CH3] + O=[C]c1nc(Br)co1    376
C-H   [CH2]C(=O)c1nc(Br)co1 + hydrogen atom, [H]  401
C-C   acetyl radical, C[C]=O + Brc1co[c]n1        434
C-H   CC(=O)c1nc(Br)[c]o1 + hydrogen atom, [H]    515

## C#Cc1cc(O)cc(C#C)c1

bond  radicals formed                              bond dissociation enthalpy (kJ/mol)
O-H   C#Cc1cc([O])cc(C#C)c1 + hydrogen atom, [H]   374
C-O   C#Cc1c[c]cc(C#C)c1 + hydroxyl radical, [OH]  467
C-H   C#Cc1[c]c(O)cc(C#C)c1 + hydrogen atom, [H]   481
C-H   C#Cc1[c]c(C#C)cc(O)c1 + hydrogen atom, [H]   486
C-H   [C]#Cc1cc(O)cc(C#C)c1 + hydrogen atom, [H]   549
C-C   [C]#C + C#Cc1c[c]cc(O)c1                     583

## CCC(C)(C)OC(F)(F)F

bond  radicals formed                                bond dissociation enthalpy (kJ/mol)
C-C   ethyl radical, [CH2]C + C[C](C)OC(F)(F)F       363
C-C   CC[C](C)OC(F)(F)F + methyl radical, [CH3]      369
C-C   methyl radical, [CH3] + [CH2]C(C)(C)OC(F)(F)F  378
C-O   CC[C](C)C + [O]C(F)(F)F                        413
C-H   C[CH]C(C)(C)OC(F)(F)F + hydrogen atom, [H]     414
C-H   [CH2]CC(C)(C)OC(F)(F)F + hydrogen atom, [H]    424
C-H   [CH2]C(C)(CC)OC(F)(F)F + hydrogen atom, [H]    431
C-O   CCC(C)(C)[O] + F[C](F)F                        435
C-F   CCC(C)(C)O[C](F)F + fluorine atom, [F]         530

## C=NOC(=O)CC1CCC1

bond  radicals formed                           bond dissociation enthalpy (kJ/mol)
N-O   C=[N] + [O]C(=O)CC1CCC1                   207
C-O   C=N[O] + O=[C]CC1CCC1                     301
C-C   [CH2]C(=O)ON=C + [CH]1CCC1                366
C-C   C=NO[C]=O + [CH2]C1CCC1                   380
C-H   C=NOC(=O)[CH]C1CCC1 + hydrogen atom, [H]  391
C-H   C=NOC(=O)C[C]1CCC1 + hydrogen atom, [H]   414
C-H   C=NOC(=O)CC1C[CH]C1 + hydrogen atom, [H]  418
C-H   C=NOC(=O)CC1[CH]CC1 + hydrogen atom, [H]  420
C-H   [CH]=NOC(=O)CC1CCC1 + hydrogen atom, [H]  438

## C[Si](C)(C)CP(COc1ccc[nH]1)C(F)(F)c1cncnc1

bond  radicals formed                                                      bond dissociation enthalpy (kJ/mol)
C-O   [CH2]P(C[Si](C)(C)C)C(F)(F)c1cncnc1 + [O]c1ccc[nH]1                  176
C-P   C[Si](C)(C)C[P]COc1ccc[nH]1 + F[C](F)c1cncnc1                        281
C-P   C[Si](C)(C)C[P]C(F)(F)c1cncnc1 + [CH2]Oc1ccc[nH]1                    293
C-P   [CH2][Si](C)(C)C + FC(F)([P]COc1ccc[nH]1)c1cncnc1                    317
N-H   C[Si](C)(C)CP(COC1=CC=C[N]1)C(F)(F)c1cncnc1 + hydrogen atom, [H]     342
C-H   C[Si](C)(C)CP([CH]Oc1ccc[nH]1)C(F)(F)c1cncnc1 + hydrogen atom, [H]   372
C-Si  C[Si](C)C + [CH2]P(COc1ccc[nH]1)C(F)(F)c1cncnc1                      378
C-Si  methyl radical, [CH3] + C[Si](C)CP(COc1ccc[nH]1)C(F)(F)c1cncnc1      389
C-H   C[Si](C)(C)[CH]P(COc1ccc[nH]1)C(F)(F)c1cncnc1 + hydrogen atom, [H]   391
C-H   [CH2][Si](C)(C)CP(COc1ccc[nH]1)C(F)(F)c1cncnc1 + hydrogen atom, [H]  423
C-O   C[Si](C)(C)CP(C[O])C(F)(F)c1cncnc1 + [c]1ccc[nH]1                    426
C-C   C[Si](C)(C)CP(COc1ccc[nH]1)[C](F)F + [c]1cncnc1                      430
C-F   C[Si](C)(C)CP(COc1ccc[nH]1)[C](F)c1cncnc1 + fluorine atom, [F]       436
C-H   C[Si](C)(C)CP(COc1ccc[nH]1)C(F)(F)c1[c]ncnc1 + hydrogen atom, [H]    446
C-H   C[Si](C)(C)CP(COc1ccc[nH]1)C(F)(F)c1cn[c]nc1 + hydrogen atom, [H]    452
C-H   C[Si](C)(C)CP(COc1[c]cc[nH]1)C(F)(F)c1cncnc1 + hydrogen atom, [H]    496
C-H   C[Si](C)(C)CP(COc1c[c]c[nH]1)C(F)(F)c1cncnc1 + hydrogen atom, [H]    500
C-H   C[Si](C)(C)CP(COc1cc[c][nH]1)C(F)(F)c1cncnc1 + hydrogen atom, [H]    503